## Reaction thermochemistry, computed (isolated molecules, 298.15 K, ±0.03 eV)

reaction: type; reaction enthalpy (eV); ΔG (eV); log10 K
O=C(O)CNS(=O)(=O)CC(=O)O + methanol (CO) -> COC(=O)CS(=O)(=O)NCC(=O)O + water (O): esterification with methanol; -0.258; -0.199; 3.4
O=C(O)CNS(=O)(=O)CC(=O)O + methylamine (CN) -> CNC(=O)CS(=O)(=O)NCC(=O)O + water (O): condensation of the acid with methylamine; -0.433; -0.407; 6.9
O=C(O)CNS(=O)(=O)CC(=O)O -> CNS(=O)(=O)CC(=O)O + carbon dioxide (O=C=O): loss of carbon dioxide; -0.304; -0.812; 13.7
O=C(O)CNS(=O)(=O)CC(=O)O + methane (C) -> acetic acid (CC(=O)O) + CNS(=O)(=O)CC(=O)O: exchange of groups with methane; 0.090; -0.071; 1.2
C=CC=C(C=C)C(=O)N(C)C + water (O) -> C=CC=C(CCO)C(=O)N(C)C: addition of water to the C=C bond; -0.354; 0.163; -2.8
C=CC=C(C=C)C(=O)N(C)C + hydrogen chloride (Cl) -> C=CC=C(C(=O)N(C)C)C(C)Cl: addition of hydrogen chloride to the C=C bond; -0.593; -0.116; 2.0
C=CC=C(C=C)C(=O)N(C)C + ethylene (C=C) -> C=CC1(C(=O)N(C)C)C=CCCC1: Diels-Alder reaction with ethylene; -1.366; -0.719; 12.2
C=CC=C(C=C)C(=O)N(C)C + 1,3-butadiene (C=CC=C) -> C=CC1CC=CCC1(C=C)C(=O)N(C)C: Diels-Alder reaction with 1,3-butadiene; -1.138; -0.454; 7.7
CS(=O)(=O)C1CCC(C(N)=O)CC1 + chlorine (ClCl) -> CS(=O)(=O)C1(Cl)CCC(C(N)=O)CC1 + hydrogen chloride (Cl): chlorination of a saturated carbon; -1.239; -1.198; 20.2
CS(=O)(=O)C1CCC(C(N)=O)CC1 + methane (C) -> CC1CCC(S(C)(=O)=O)CC1 + formamide (NC=O): exchange of groups with methane; 0.336; 0.252; -4.3
CS(=O)(=O)C1CCC(C(N)=O)CC1 + chlorine (ClCl) -> CS(=O)(=O)C1CCC(C(N)=O)CC1Cl + hydrogen chloride (Cl): chlorination of a saturated carbon; -1.275; -1.227; 20.7
CS(=O)(=O)C1CCC(C(N)=O)CC1 + water (O) -> CS(=O)(=O)C1CCC(C(=O)O)CC1 + ammonia (N): hydrolysis of the C(=O)-N bond; 0.041; 0.064; -1.1
COC(=O)c1cc(C)[nH]n1 + chlorine (ClCl) -> COC(=O)c1n[nH]c(C)c1Cl + hydrogen chloride (Cl): chlorination of the aromatic ring; -1.058; -1.036; 17.5
COC(=O)c1cc(C)[nH]n1 + chlorine (ClCl) -> Cc1cc(C(=O)OCCl)n[nH]1 + hydrogen chloride (Cl): chlorination of a saturated carbon; -1.229; -1.195; 20.2
COC(=O)c1cc(C)[nH]n1 + water (O) -> methanol (CO) + Cc1cc(C(=O)O)n[nH]1: hydrolysis of the C(=O)-O bond; 0.165; 0.123; -2.1
O=C1CCC([N+](=O)[O-])CC1 + methylamine (CN) -> CN=C1CCC([N+](=O)[O-])CC1 + water (O): imine formation with methylamine; -0.048; 0.016; -0.3
O=C1CCC([N+](=O)[O-])CC1 + chlorine (ClCl) -> O=C1CCC([N+](=O)[O-])C(Cl)C1 + hydrogen chloride (Cl): chlorination of a saturated carbon; -1.239; -1.212; 20.5
O=C1CCC([N+](=O)[O-])CC1 + hydrogen cyanide (C#N) -> N#CC1(O)CCC([N+](=O)[O-])CC1: addition of hydrogen cyanide to the carbonyl group; -0.579; -0.062; 1.1
O=C1CCC([N+](=O)[O-])CC1 + water (O) -> O=[N+]([O-])C1CCC(O)(O)CC1: hydration of the carbonyl group; -0.368; 0.156; -2.6
CC(=O)Oc1c[nH]c2cc(C(C)=O)ccc12 + chlorine (ClCl) -> CC(=O)c1ccc2c(OC(=O)CCl)c[nH]c2c1 + hydrogen chloride (Cl): chlorination of a saturated carbon; -0.977; -0.936; 15.8
CC(=O)Oc1c[nH]c2cc(C(C)=O)ccc12 + methane (C) -> ethane (CC) + CC(=O)c1ccc2c(OC=O)c[nH]c2c1: exchange of groups with methane; 0.438; 0.432; -7.3
CC(=O)Oc1c[nH]c2cc(C(C)=O)ccc12 + methanol (CO) -> COC(C)(O)c1ccc2c(OC(C)=O)c[nH]c2c1: addition of methanol to the carbonyl group; -0.203; 0.381; -6.4
CC(=O)Oc1c[nH]c2cc(C(C)=O)ccc12 + chlorine (ClCl) -> CC(=O)Oc1c[nH]c2cc(C(=O)CCl)ccc12 + hydrogen chloride (Cl): chlorination of a saturated carbon; -1.050; -1.015; 17.2
O=C=CC(F)(F)F + methane (C) -> ketene (C=C=O) + CC(F)(F)F: exchange of groups with methane; -0.174; -0.189; 3.2
O=C=CC(F)(F)F + methane (C) -> CC=C=O + fluoroform (FC(F)F): exchange of groups with methane; 0.259; 0.190; -3.2